## Computed geometry (isolated molecules, Å, at the energy minimum)

34
C9H19BClNO3
H -1.7765 -3.1403 2.9093
N -0.1329 -2.6896 1.7150
C 0.2922 -0.5751 -1.2033
O -1.2021 4.1294 -1.6012
O -2.9194 2.6697 -1.1784
H -2.0117 -1.7001 1.9010
C -1.5695 -2.7025 1.9341
C 1.8135 1.1240 -0.1843
H 0.3861 -2.3122 3.6963
H 1.2530 2.5798 -1.6323
H 2.0848 0.2080 -2.1006
C -0.6309 0.5433 -1.6614
C 0.9058 2.2477 -0.6472
H 2.3970 -0.8657 -0.7460
H -2.0464 -3.3177 1.1728
H 1.3108 -2.4363 0.2818
H 1.6246 -1.8934 2.5094
H -0.8469 1.4246 0.2664
C 1.7354 -0.0783 -1.1058
H -3.1517 1.7965 -0.8647
Cl 3.5130 1.7009 -0.0963
H 0.2441 -1.4050 -1.9191
H 1.5539 0.8320 0.8314
O -0.1833 -1.0172 0.0594
C 0.5539 -1.8833 2.7099
C -0.5463 1.7655 -0.7321
B -1.5737 2.8904 -1.1782
C 0.2260 -2.3491 0.3854
H -0.2545 4.2611 -1.5869
H -0.2584 -3.0424 -0.3094
H 0.2100 -0.8418 2.7203
H 1.0009 3.0920 0.0380
H -1.6491 0.1529 -1.7042
H -0.3516 0.8322 -2.6790
SMILES: CN(C)CO[C@@H]1C[C@@H](Cl)C[C@@H](B(O)O)C1

34
C9H19BClNO3
H -2.8855 -1.5339 0.8070
C 2.2303 0.4053 -3.2967
H -0.2186 0.1368 4.1071
C -0.7747 -1.0025 2.3408
H -0.8855 0.8607 -2.1987
H 0.5191 -1.6846 -3.3322
H -0.8759 -1.9072 0.3444
H -3.6283 0.5154 3.3005
B -2.2841 -0.5213 2.3695
H 0.5954 -0.9011 -4.9227
H -0.8523 -0.7282 -3.9260
H 0.9819 1.9516 0.4305
C 0.2347 -0.7924 -3.9011
C 0.8692 0.9994 0.9481
H -1.0420 0.5412 0.0587
H 0.6112 1.7221 -1.7504
C 0.3401 1.2335 2.3518
N 0.7773 0.4309 -3.3346
C -0.2304 -1.2455 0.9277
H 2.6109 0.3062 -4.3120
H -0.7807 -1.9657 2.8660
H 2.5977 1.3432 -2.8828
C 0.1691 -0.0685 3.1112
O -3.2307 -0.9449 1.4777
H 1.8552 0.5329 1.0083
H 2.6229 -0.4204 -2.6926
C -0.0573 0.0614 0.1757
H -0.6062 1.7727 2.3218
C 0.1995 0.7655 -2.0826
Cl 1.4631 2.3176 3.2402
H 1.1522 -0.5335 3.2203
H 0.7453 -1.7356 0.9774
O 0.4642 -0.2428 -1.1026
O -2.6871 0.3322 3.3504
SMILES: CN(C)CO[C@@H]1C[C@H](Cl)C[C@@H](B(O)O)C1

19
C4H10N2O3
H 2.6142 -0.8764 1.2143
H -2.9138 2.5758 -0.6378
C 2.5666 -1.0725 0.1468
H 3.4654 -0.6739 -0.3172
C -2.0265 0.2251 -0.0394
O -0.7140 0.1903 -0.6005
H -2.2000 -0.6800 0.5314
O -0.0261 -1.0989 1.1472
H -2.4016 3.2971 0.9045
H 1.7161 -2.8798 0.4356
H 1.5070 0.1225 -1.2934
N 2.5245 -2.5009 -0.0394
O -2.1924 1.2914 0.8200
C 0.2156 -0.4626 0.1487
H 2.4528 -2.7406 -1.0184
H -2.6853 0.3033 -0.9059
N 1.4460 -0.3116 -0.3909
C -2.1661 2.5446 0.1592
H -1.1825 2.7472 -0.2646
SMILES: COCOC(=O)NCN

24
C7H15PSi
C 0.8061 -1.6197 -1.6980
H -2.5368 0.2382 2.3226
H 3.8116 -0.9707 0.5055
P 1.8679 -0.3907 -0.8288
H 2.7080 -2.3581 0.3875
C 3.1486 -1.5231 -0.1592
C -0.8305 1.1980 -0.4442
C -0.2690 0.5327 0.7580
H 1.3196 -1.9635 -2.5957
C -1.9670 2.1826 -0.3360
H -0.4129 -0.2309 3.3593
C -2.2162 0.8333 -0.9336
H 1.2749 -0.6282 1.5903
H -2.3608 0.7639 -2.0009
C 0.8836 -0.1659 0.6871
H 0.5778 -2.4751 -1.0617
H -2.3755 2.3791 0.6454
H -1.9472 3.0389 -0.9919
H -2.7742 0.1191 -0.3459
Si -1.1195 0.6536 2.4139
H -0.1080 1.4041 -1.2259
H 3.7471 -1.9145 -0.9809
H -0.1260 -1.1420 -1.9961
H -1.1018 2.0389 2.9293
SMILES: CP(C)/C=C(/[SiH3])C1CC1

28
C10H7N5O6
C 0.1523 0.3229 1.0751
C -3.1117 -1.0314 -2.3932
N 6.4893 0.8092 1.6786
N 4.8903 -0.6723 1.7281
O 5.3684 1.3392 1.0000
H -2.7892 -2.0697 -2.2881
H -0.1536 1.8558 3.8274
N 6.1810 -0.3351 2.0780
N 0.7461 -0.9733 -0.8695
C -2.8529 -0.3436 -1.0831
H -4.8607 0.1131 -2.9357
C 4.4719 0.3728 1.0909
H -5.2218 -1.3816 -2.0923
C 0.5669 0.9955 2.3401
O 2.3767 -0.5050 0.6183
H -2.4287 -0.6057 -3.1310
O -0.4964 1.4242 3.0343
C -1.1533 0.3249 0.6405
N -0.5197 -0.9562 -1.2852
C -1.4390 -0.3305 -0.5610
O 2.8126 1.6100 -0.0636
O -3.7153 0.2008 -0.4285
C -4.5610 -0.9270 -2.8271
C 3.1361 0.5997 0.4793
C 1.0593 -0.3598 0.2492
H -1.9450 0.8078 1.1922
H -4.7049 -1.4303 -3.7805
O 1.7023 1.1457 2.7067
SMILES: CCC(=O)c1cc(C(=O)O)c(OC(=O)c2nnno2)nn1

36
C12H15F2N3O2SSi
S -0.5088 0.8347 -1.8441
H 2.0298 3.2972 -1.4383
H 0.8956 4.6368 -1.2493
H -1.3143 4.4995 0.9133
C 1.4660 3.8796 -0.7110
H 1.3005 -1.1187 -2.5995
C -0.7188 3.7546 1.4426
F -2.8536 0.1841 -0.3167
N 0.5344 -4.8426 1.1541
H -1.8303 2.1725 -0.6910
N -1.6013 -3.8934 1.6058
O -1.4904 0.8143 -2.8750
H 2.0159 1.9117 1.8551
C -0.7291 -0.6772 -0.9053
H 2.3086 -1.4687 -1.2062
H 2.1717 4.3907 -0.0537
H -1.3972 3.1064 1.9988
H -3.1907 -1.8917 1.1499
C -1.9438 -0.7898 -0.1827
H -0.0979 4.2840 2.1665
C -0.6924 -4.8210 1.7326
H -0.9202 -5.6597 2.3755
O 0.8808 0.9722 -2.1447
N -0.8407 2.0030 -0.7922
H 1.8650 0.8426 0.4612
H 1.5562 -2.7870 -2.0881
C 0.8041 -3.8588 0.3635
C 1.3034 1.4589 1.1636
Si 0.3464 2.7792 0.2713
C -2.2494 -1.8359 0.6264
F 2.0261 -3.8637 -0.1507
C 1.4094 -1.7686 -1.7437
C 0.1956 -1.7088 -0.8523
C -1.2950 -2.8597 0.7720
C -0.0770 -2.7872 0.0526
H 0.6417 0.8105 1.7399
SMILES: Cc1c(S(=O)(=O)N[Si](C)(C)C)c(F)cc2ncnc(F)c12